Computed enthalpies of homolysis (gas phase, 298.15 K, some bonds left out, ±0.5 kcal/mol):

O=CN1CCN([N+](=O)[O-])CC1:

{"bond": "N-N", "radicals_formed": "O=CN1CC[N]CC1 + O=[N+][O-]", "enthalpy_of_homolysis_kcal_per_mol": 47.2}
{"bond": "C-N", "radicals_formed": "[CH]=O + O=[N+]([O-])N1CC[N]CC1", "enthalpy_of_homolysis_kcal_per_mol": 93.2}
{"bond": "C-H", "radicals_formed": "O=CN1[CH]CN([N+](=O)[O-])CC1 + [H]", "enthalpy_of_homolysis_kcal_per_mol": 94.5}
{"bond": "C-H", "radicals_formed": "O=CN1C[CH]N([N+](=O)[O-])CC1 + [H]", "enthalpy_of_homolysis_kcal_per_mol": 94.6}
{"bond": "C-H", "radicals_formed": "O=[C]N1CCN([N+](=O)[O-])CC1 + [H]", "enthalpy_of_homolysis_kcal_per_mol": 94.6}

Cc1cc(N)nc(C(=O)O)n1:

{"bond": "C-H", "radicals_formed": "[CH2]c1cc(N)nc(C(=O)O)n1 + [H]", "enthalpy_of_homolysis_kcal_per_mol": 94.2}
{"bond": "C-C", "radicals_formed": "Cc1cc(N)n[c]n1 + O=[C]O", "enthalpy_of_homolysis_kcal_per_mol": 99.9}
{"bond": "C-C", "radicals_formed": "[CH3] + Nc1c[c]nc(C(=O)O)n1", "enthalpy_of_homolysis_kcal_per_mol": 102.8}
{"bond": "C-O", "radicals_formed": "Cc1cc(N)nc([C]=O)n1 + [OH]", "enthalpy_of_homolysis_kcal_per_mol": 110.6}
{"bond": "O-H", "radicals_formed": "Cc1cc(N)nc(C([O])=O)n1 + [H]", "enthalpy_of_homolysis_kcal_per_mol": 110.7}

C#CC1CC(C2CC2)CO1:

{"bond": "C-H", "radicals_formed": "C#C[C]1CC(C2CC2)CO1 + [H]", "enthalpy_of_homolysis_kcal_per_mol": 82.1}
{"bond": "C-H", "radicals_formed": "C#CC1CC(C2CC2)[CH]O1 + [H]", "enthalpy_of_homolysis_kcal_per_mol": 94.0}
{"bond": "C-H", "radicals_formed": "C#CC1C[C](C2CC2)CO1 + [H]", "enthalpy_of_homolysis_kcal_per_mol": 94.7}
{"bond": "C-C", "radicals_formed": "C#CC1C[CH]CO1 + [CH]1CC1", "enthalpy_of_homolysis_kcal_per_mol": 96.7}
{"bond": "C-H", "radicals_formed": "C#CC1[CH]C(C2CC2)CO1 + [H]", "enthalpy_of_homolysis_kcal_per_mol": 99.5}
{"bond": "C-H", "radicals_formed": "C#CC1CC([C]2CC2)CO1 + [H]", "enthalpy_of_homolysis_kcal_per_mol": 106.6}
{"bond": "C-H", "radicals_formed": "C#CC1CC(C2[CH]C2)CO1 + [H]", "enthalpy_of_homolysis_kcal_per_mol": 108.8}
{"bond": "C-C", "radicals_formed": "[C]#C + [CH]1CC(C2CC2)CO1", "enthalpy_of_homolysis_kcal_per_mol": 117.7}
{"bond": "C-H", "radicals_formed": "[C]#CC1CC(C2CC2)CO1 + [H]", "enthalpy_of_homolysis_kcal_per_mol": 132.5}

C=CCC1=CC1:

{"bond": "C-H", "radicals_formed": "C=C[CH]C1=CC1 + [H]", "enthalpy_of_homolysis_kcal_per_mol": 75.6}
{"bond": "C-C", "radicals_formed": "[CH]=C + [CH2]C1=CC1", "enthalpy_of_homolysis_kcal_per_mol": 84.4}
{"bond": "C-C", "radicals_formed": "[CH2]C=C + [C]1=CC1", "enthalpy_of_homolysis_kcal_per_mol": 86.5}
{"bond": "C-H", "radicals_formed": "C=CCC1=C[CH]1 + [H]", "enthalpy_of_homolysis_kcal_per_mol": 99.2}
{"bond": "C-H", "radicals_formed": "C=[C]CC1=CC1 + [H]", "enthalpy_of_homolysis_kcal_per_mol": 108.3}
{"bond": "C-H", "radicals_formed": "C=CCC1=[C]C1 + [H]", "enthalpy_of_homolysis_kcal_per_mol": 108.4}
{"bond": "C-H", "radicals_formed": "[CH]=CCC1=CC1 + [H]", "enthalpy_of_homolysis_kcal_per_mol": 111.2}

NCCC(O)CO[N+](=O)[O-]:

{"bond": "N-O", "radicals_formed": "NCCC(O)C[O] + O=[N+][O-]", "enthalpy_of_homolysis_kcal_per_mol": 39.9}
{"bond": "C-O", "radicals_formed": "[CH2]C(O)CCN + [O][N+](=O)[O-]", "enthalpy_of_homolysis_kcal_per_mol": 83.2}
{"bond": "C-C", "radicals_formed": "NCC[CH]O + [CH2]O[N+](=O)[O-]", "enthalpy_of_homolysis_kcal_per_mol": 84.8}
{"bond": "C-C", "radicals_formed": "[CH2]N + [CH2]C(O)CO[N+](=O)[O-]", "enthalpy_of_homolysis_kcal_per_mol": 85.4}
{"bond": "C-C", "radicals_formed": "[CH2]CN + O=[N+]([O-])OC[CH]O", "enthalpy_of_homolysis_kcal_per_mol": 87.1}
{"bond": "C-N", "radicals_formed": "[NH2] + [CH2]CC(O)CO[N+](=O)[O-]", "enthalpy_of_homolysis_kcal_per_mol": 87.5}
{"bond": "C-H", "radicals_formed": "NCC[C](O)CO[N+](=O)[O-] + [H]", "enthalpy_of_homolysis_kcal_per_mol": 91.1}
{"bond": "C-H", "radicals_formed": "N[CH]CC(O)CO[N+](=O)[O-] + [H]", "enthalpy_of_homolysis_kcal_per_mol": 92.9}
{"bond": "C-O", "radicals_formed": "NCC[CH]CO[N+](=O)[O-] + [OH]", "enthalpy_of_homolysis_kcal_per_mol": 97.3}
{"bond": "N-H", "radicals_formed": "[NH]CCC(O)CO[N+](=O)[O-] + [H]", "enthalpy_of_homolysis_kcal_per_mol": 99.8}
{"bond": "C-H", "radicals_formed": "NC[CH]C(O)CO[N+](=O)[O-] + [H]", "enthalpy_of_homolysis_kcal_per_mol": 101.4}
{"bond": "O-H", "radicals_formed": "NCCC([O])CO[N+](=O)[O-] + [H]", "enthalpy_of_homolysis_kcal_per_mol": 108.6}

C#CCCOC(=O)OCN:

{"bond": "C-C", "radicals_formed": "C#C[CH2] + [CH2]OC(=O)OCN", "enthalpy_of_homolysis_kcal_per_mol": 77.2}
{"bond": "C-O", "radicals_formed": "C#CCCOC([O])=O + [CH2]N", "enthalpy_of_homolysis_kcal_per_mol": 88.4}
{"bond": "C-H", "radicals_formed": "C#C[CH]COC(=O)OCN + [H]", "enthalpy_of_homolysis_kcal_per_mol": 90.2}
{"bond": "C-O", "radicals_formed": "C#CC[CH2] + NCOC([O])=O", "enthalpy_of_homolysis_kcal_per_mol": 90.3}
{"bond": "C-N", "radicals_formed": "C#CCCOC(=O)O[CH2] + [NH2]", "enthalpy_of_homolysis_kcal_per_mol": 91.5}
{"bond": "C-H", "radicals_formed": "C#CCCOC(=O)O[CH]N + [H]", "enthalpy_of_homolysis_kcal_per_mol": 97.7}
{"bond": "C-H", "radicals_formed": "C#CC[CH]OC(=O)OCN + [H]", "enthalpy_of_homolysis_kcal_per_mol": 99.5}
{"bond": "C-O", "radicals_formed": "C#CCC[O] + NCO[C]=O", "enthalpy_of_homolysis_kcal_per_mol": 101.0}
{"bond": "C-O", "radicals_formed": "C#CCCO[C]=O + NC[O]", "enthalpy_of_homolysis_kcal_per_mol": 102.2}
{"bond": "N-H", "radicals_formed": "C#CCCOC(=O)OC[NH] + [H]", "enthalpy_of_homolysis_kcal_per_mol": 104.5}
{"bond": "C-C", "radicals_formed": "[C]#C + [CH2]COC(=O)OCN", "enthalpy_of_homolysis_kcal_per_mol": 125.7}
{"bond": "C-H", "radicals_formed": "[C]#CCCOC(=O)OCN + [H]", "enthalpy_of_homolysis_kcal_per_mol": 133.4}

C=CCCC#CCC(C)=O:

{"bond": "C-C", "radicals_formed": "[CH2]C=C + [CH2]C#CCC(C)=O", "enthalpy_of_homolysis_kcal_per_mol": 64.2}
{"bond": "C-C", "radicals_formed": "[CH2]C#CCCC=C + C[C]=O", "enthalpy_of_homolysis_kcal_per_mol": 71.9}
{"bond": "C-H", "radicals_formed": "C=CCCC#C[CH]C(C)=O + [H]", "enthalpy_of_homolysis_kcal_per_mol": 82.8}
{"bond": "C-C", "radicals_formed": "C=CCCC#CC[C]=O + [CH3]", "enthalpy_of_homolysis_kcal_per_mol": 85.7}
{"bond": "C-H", "radicals_formed": "C=C[CH]CC#CCC(C)=O + [H]", "enthalpy_of_homolysis_kcal_per_mol": 86.6}
{"bond": "C-H", "radicals_formed": "C=CC[CH]C#CCC(C)=O + [H]", "enthalpy_of_homolysis_kcal_per_mol": 89.4}
{"bond": "C-H", "radicals_formed": "[CH2]C(=O)CC#CCCC=C + [H]", "enthalpy_of_homolysis_kcal_per_mol": 95.9}
{"bond": "C-C", "radicals_formed": "[CH]=C + [CH2]CC#CCC(C)=O", "enthalpy_of_homolysis_kcal_per_mol": 101.7}
{"bond": "C-H", "radicals_formed": "C=[C]CCC#CCC(C)=O + [H]", "enthalpy_of_homolysis_kcal_per_mol": 108.0}
{"bond": "C-H", "radicals_formed": "[CH]=CCCC#CCC(C)=O + [H]", "enthalpy_of_homolysis_kcal_per_mol": 111.6}
{"bond": "C-C", "radicals_formed": "[C]#CCCC=C + [CH2]C(C)=O", "enthalpy_of_homolysis_kcal_per_mol": 118.4}
{"bond": "C-C", "radicals_formed": "[CH2]CC=C + [C]#CCC(C)=O", "enthalpy_of_homolysis_kcal_per_mol": 125.9}

CC(C)CNC(=O)C(N)C(C)(C)C:

{"bond": "C-C", "radicals_formed": "CC(C)CNC(=O)[CH]N + C[C](C)C", "enthalpy_of_homolysis_kcal_per_mol": 74.2}
{"bond": "C-C", "radicals_formed": "C[CH]C + [CH2]NC(=O)C(N)C(C)(C)C", "enthalpy_of_homolysis_kcal_per_mol": 82.0}
{"bond": "C-C", "radicals_formed": "CC(C)CN[C]=O + CC(C)(C)[CH]N", "enthalpy_of_homolysis_kcal_per_mol": 82.3}
{"bond": "C-N", "radicals_formed": "CC(C)CNC(=O)[CH]C(C)(C)C + [NH2]", "enthalpy_of_homolysis_kcal_per_mol": 82.7}
{"bond": "C-H", "radicals_formed": "CC(C)CNC(=O)[C](N)C(C)(C)C + [H]", "enthalpy_of_homolysis_kcal_per_mol": 86.8}
{"bond": "C-C", "radicals_formed": "C[C](C)C(N)C(=O)NCC(C)C + [CH3]", "enthalpy_of_homolysis_kcal_per_mol": 87.5}
{"bond": "C-C", "radicals_formed": "[CH3] + C[CH]CNC(=O)C(N)C(C)(C)C", "enthalpy_of_homolysis_kcal_per_mol": 90.1}
{"bond": "C-H", "radicals_formed": "CC(C)[CH]NC(=O)C(N)C(C)(C)C + [H]", "enthalpy_of_homolysis_kcal_per_mol": 93.7}
{"bond": "C-N", "radicals_formed": "CC(C)C[NH] + CC(C)(C)C(N)[C]=O", "enthalpy_of_homolysis_kcal_per_mol": 97.5}
{"bond": "C-H", "radicals_formed": "C[C](C)CNC(=O)C(N)C(C)(C)C + [H]", "enthalpy_of_homolysis_kcal_per_mol": 97.7}
{"bond": "C-N", "radicals_formed": "[CH2]C(C)C + CC(C)(C)C(N)C([NH])=O", "enthalpy_of_homolysis_kcal_per_mol": 98.3}
{"bond": "N-H", "radicals_formed": "CC(C)CNC(=O)C([NH])C(C)(C)C + [H]", "enthalpy_of_homolysis_kcal_per_mol": 99.8}
{"bond": "C-H", "radicals_formed": "[CH2]C(C)CNC(=O)C(N)C(C)(C)C + [H]", "enthalpy_of_homolysis_kcal_per_mol": 101.7}
{"bond": "C-H", "radicals_formed": "[CH2]C(C)(C)C(N)C(=O)NCC(C)C + [H]", "enthalpy_of_homolysis_kcal_per_mol": 102.3}
{"bond": "N-H", "radicals_formed": "CC(C)C[N]C(=O)C(N)C(C)(C)C + [H]", "enthalpy_of_homolysis_kcal_per_mol": 108.7}